## Conformers, computed (isolated molecules, atoms numbered as in the SMILES, hydrogens last, machine-learned potential, ±0.4 kJ/mol)

### O/N=C/[C@H]1CCCc2ccccc2[C@H]1OC#Cn1ncnn1

conformer	shape	energy above the lowest (kJ/mol)
1	H23-O1-N2-C3 -171°; N2-C3-C4-C5 -120°; C13-C14-O15-C16 -124°; hydrogen bond O1-H···N22 2.10 Å	0.00
2	H23-O1-N2-C3 180°; N2-C3-C4-C5 119°; C13-C14-O15-C16 -55°	5.49
3	H23-O1-N2-C3 -178°; N2-C3-C4-C5 -129°; C13-C14-O15-C16 -71°	7.17
4	H23-O1-N2-C3 180°; N2-C3-C4-C5 12°; C13-C14-O15-C16 -165°	9.68
5	H23-O1-N2-C3 180°; N2-C3-C4-C5 10°; C13-C14-O15-C16 -73°	10.14

### O/N=C/[C@H]1CCCc2ccccc2[C@@H]1OC#Cn1ncnn1

conformer	shape	energy above the lowest (kJ/mol)
1	H23-O1-N2-C3 180°; N2-C3-C4-C5 120°; C13-C14-O15-C16 53°	0.00
2	H23-O1-N2-C3 179°; N2-C3-C4-C5 11°; C13-C14-O15-C16 53°	3.59
3	H23-O1-N2-C3 179°; N2-C3-C4-C5 10°; C13-C14-O15-C16 54°	3.62
4	H23-O1-N2-C3 -178°; N2-C3-C4-C5 -147°; C13-C14-O15-C16 56°	3.86
5	H23-O1-N2-C3 -178°; N2-C3-C4-C5 110°; C13-C14-O15-C16 74°	6.82

### O/N=C\[C@H]1CCCc2ccccc2[C@@H]1OC#Cn1ncnn1

conformer	shape	energy above the lowest (kJ/mol)
1	H23-O1-N2-C3 -177°; N2-C3-C4-C5 156°; C13-C14-O15-C16 58°	0.00
2	H23-O1-N2-C3 -177°; N2-C3-C4-C5 155°; C13-C14-O15-C16 58°	0.04
3	H23-O1-N2-C3 178°; N2-C3-C4-C5 85°; C13-C14-O15-C16 75°	6.81
4	H23-O1-N2-C3 156°; N2-C3-C4-C5 111°; C13-C14-O15-C16 -81°	7.62
5	H23-O1-N2-C3 -177°; N2-C3-C4-C5 -70°; C13-C14-O15-C16 -80°	14.72